Calculated enthalpies of isomers (isolated molecules, 298.15 K):

C17H24F2O3S2 (±0.3 kcal/mol):

| isomer | enthalpy above the lowest of these (kcal/mol) |
| --- | --- |
| C[C@]12CC[C@H](C(=O)[C@]34CCC[C@]3(CO)COC4)[C@@]1(C(F)F)SSC2 | 17.4 |
| C[C@]12CC[C@H](C(=O)[C@@]34CCC[C@]3(CO)COC4)[C@@]1(C(F)F)SSC2 | 0.8 |
| C[C@]12CC[C@H](C(=O)[C@@]34CCC[C@@]3(CO)COC4)[C@]1(C(F)F)SSC2 | 28.4 |
| C[C@]12CC[C@H](C(=O)[C@]34CCC[C@@]3(CO)COC4)[C@@]1(C(F)F)SSC2 | 0.0 |

C8H13BrO2 (±0.2 kcal/mol):

| isomer | enthalpy above the lowest of these (kcal/mol) |
| --- | --- |
| CC(=O)C[C@H](Br)CC[C@H]1CO1 | 0.5 |
| CC(=O)C[C@H](Br)CC[C@@H]1CO1 | 0.0 |

C7H11NO2 (±0.5 kcal/mol):

| isomer | enthalpy above the lowest of these (kcal/mol) |
| --- | --- |
| N#C[C@H]1CCC[C@H](CO)O1 | 4.6 |
| N=C(CC(=O)O)C1CCC1 | 0.0 |
| C=C(C)C(=N)COC(C)=O | 1.5 |